## Acidities of NCc1ccc(CO)[nH]1, calculated (isolated molecules, 298.15 K, machine-learned potential, ±0.5 kcal/mol)

ion formed,atom,deprotonation enthalpy (kcal/mol)
NCc1ccc(CO)[n-]1,N,348.2
NCc1ccc(C[O-])[nH]1,O,364.6